Reaction enthalpies from bond strengths, calculated (gas phase, 298.15 K, bond dissociation enthalpies in kJ/mol, ±2 kJ/mol)

NCCOC(=O)c1cccc(O)c1 + methane (C) → CCOC(=O)c1cccc(O)c1 + methylamine (CN): ΔH 19 kJ/mol
  broken: C-C in NCCOC(=O)c1cccc(O)c1 346, C-H in methane (C) 438
  formed: C-C in CCOC(=O)c1cccc(O)c1 377, C-H in methylamine (CN) 388

NCOC(=O)c1cccc(C(N)=O)c1 + hydrogen ([H][H]) → ammonia (N) + COC(=O)c1cccc(C(N)=O)c1: ΔH -46 kJ/mol
  broken: N-C in NCOC(=O)c1cccc(C(N)=O)c1 385, H-H in hydrogen ([H][H]) 435
  formed: N-H in ammonia (N) 449, C-H in COC(=O)c1cccc(C(N)=O)c1 417